Dissociation curves of NC1C=CC=C1 and aniline, Nc1ccccc1, N···C (computed, gas phase, molecules kept rigid in the shapes that they have in contact, zero with the same shapes far apart, ±0.4 kJ/mol):

distance (Å)	energy (kJ/mol)
3.00	-11.2
3.20	-21.4
3.40	-23.7
3.60	-22.4
3.80	-19.7
4.10	-15.3
4.40	-11.5
4.90	-7.0
5.40	-4.3
6.40	-1.8
7.40	-0.9
9.40	-0.3